Deprotonation enthalpies (calculated, gas phase, 298.15 K, from a machine-learned potential, ±0.5 kcal/mol)

**Nc1ccc(CNC(=O)CC(F)F)cc1**

ion formed	atom	deprotonation enthalpy (kcal/mol)
Nc1ccc(C[N-]C(=O)CC(F)F)cc1	N	349.0
Nc1ccc(CNC(=O)[CH-]C(F)F)cc1	C	356.7
[NH-]c1ccc(CNC(=O)CC(F)F)cc1	N	357.5

**CC(=O)OCNCF**

ion formed	atom	deprotonation enthalpy (kcal/mol)
[CH2-]C(=O)OCNCF	C	366.2

**C=CCOC(=O)CC**

ion formed	atom	deprotonation enthalpy (kcal/mol)
C=CCOC(=O)[CH-]C	C	371.1

**NCC1CCCC(C(N)=O)N1**

ion formed	atom	deprotonation enthalpy (kcal/mol)
[NH-]C(=O)C1CCCC(CN)N1	N	357.3
NCC1CCCC(C(N)=O)[N-]1	N	368.4
NCC1CCC[C-](C(N)=O)N1	C	373.0
[NH-]CC1CCCC(C(N)=O)N1	N	382.5

**C#CC1CC(=O)N1**

ion formed	atom	deprotonation enthalpy (kcal/mol)
C#CC1CC(=O)[N-]1	N	352.8
[C-]#CC1CC(=O)N1	C	367.2
C#CC1[CH-]C(=O)N1	C	368.9

**NCC(S)C(=O)O**

ion formed	atom	deprotonation enthalpy (kcal/mol)
NCC([S-])C(=O)O	S	329.1
NCC(S)C(=O)[O-]	O	332.0
NC[C-](S)C(=O)O	C	353.7